One bond to hydrogen stretched or pressed, calculated positions (Å) and forces (eV/Å, ±0.009). Atoms in the order of the SMILES, hydrogens last

molecule	bond	relaxed length (Å)	length (Å)	force on H, away from its neighbour (eV/Å)	energy above the relaxed shape (eV)
C=C(O)/C=C/c1cccs1	C7–H16	1.08	1.18	-2.81	0.17
C=C[C@@H](OC/C=C/[C@@H]1CO1)[N+](=O)[O-]	C9–H23	1.08	1.30	-4.06	0.54
COc1ccc([C@@H]2C[C@H]2/C=C\c2cccs2)cc1	C8–H26	1.08	1.29	-4.11	0.54
NC(=O)/C=C/CC=O	C4–H11	1.08	1.30	-4.09	0.54

## C=C(O)/C=C/c1cccs1

18
positions, forces
C -1.74 3.25 0.12 0.03 -0.03 0.00
C -0.82 2.37 0.56 -0.02 0.03 0.02
O 0.02 2.63 1.60 -0.01 0.01 -0.01
C -0.64 1.06 -0.04 0.02 -0.02 0.01
C 0.27 0.17 0.40 -0.01 0.03 0.02
C 0.49 -1.14 -0.16 0.07 0.07 0.09
C 1.42 -2.06 0.26 1.61 0.45 1.98
C 1.40 -3.27 -0.49 0.09 -0.04 0.06
C 0.45 -3.24 -1.47 0.00 0.00 0.00
S -0.42 -1.77 -1.49 0.00 -0.01 0.00
H -1.86 4.22 0.57 0.00 0.01 0.01
H -2.37 2.99 -0.71 -0.01 0.00 0.00
H -0.16 3.51 1.93 0.00 -0.02 0.00
H -1.29 0.83 -0.86 -0.01 0.00 -0.01
H 0.91 0.44 1.23 0.00 -0.01 -0.02
H 2.16 -1.85 1.16 -1.75 -0.49 -2.14
H 2.05 -4.11 -0.31 -0.02 0.02 -0.01
H 0.21 -4.02 -2.19 0.00 0.00 0.01

## C=C[C@@H](OC/C=C/[C@@H]1CO1)[N+](=O)[O-]

24
positions, forces
C -1.50 3.35 -1.49 -0.01 0.01 0.04
C -1.28 2.73 -0.33 0.00 0.03 -0.02
C -0.89 1.29 -0.25 0.00 -0.02 -0.01
O -0.72 0.73 -1.48 0.00 0.00 0.01
C -0.85 -0.71 -1.49 -0.01 0.02 -0.02
C 0.24 -1.39 -0.73 0.03 0.00 0.01
C 0.02 -2.02 0.42 -0.01 0.01 0.00
C 1.10 -2.65 1.22 -0.05 -0.10 0.14
C 2.16 -1.83 1.83 1.71 -1.44 2.85
O 2.41 -2.62 0.66 0.05 0.17 0.21
N 0.43 1.27 0.57 -0.03 0.02 0.03
O 1.48 1.25 -0.02 0.02 -0.01 -0.01
O 0.28 1.30 1.79 0.01 -0.01 -0.01
H -1.40 2.83 -2.43 0.00 0.00 -0.01
H -1.79 4.39 -1.51 0.01 -0.02 0.00
H -1.37 3.24 0.61 0.00 0.00 -0.01
H -1.56 0.72 0.40 0.00 0.00 0.00
H -1.83 -0.97 -1.07 -0.01 -0.01 0.01
H -0.83 -0.96 -2.54 0.00 0.00 0.00
H 1.25 -1.33 -1.13 0.00 0.00 0.00
H -0.98 -2.08 0.83 0.01 -0.01 0.00
H 0.84 -3.59 1.71 0.01 0.01 -0.01
H 2.74 -2.26 2.91 -1.85 1.37 -3.35
H 2.15 -0.76 1.67 0.12 -0.02 0.15

## COc1ccc([C@@H]2C[C@H]2/C=C\c2cccs2)cc1

34
positions, forces
C 3.89 -1.73 -3.01 0.04 -0.02 -0.01
O 3.36 -2.13 -1.77 -0.01 0.00 0.03
C 2.66 -1.20 -1.06 0.02 -0.03 -0.01
C 2.16 -1.62 0.17 0.00 -0.01 0.00
C 1.44 -0.74 0.96 -0.01 0.02 0.01
C 1.19 0.57 0.55 0.03 -0.01 0.00
C 0.39 1.52 1.35 0.04 0.13 0.04
C 0.31 1.44 2.85 -0.27 3.24 1.77
C -0.89 1.04 2.04 -0.05 0.15 0.10
C -2.10 1.88 2.01 0.00 0.01 0.00
C -3.20 1.62 1.30 0.01 -0.02 -0.01
C -3.39 0.50 0.38 0.00 -0.01 -0.02
C -2.47 -0.24 -0.33 0.01 0.00 0.00
C -3.07 -1.23 -1.15 0.00 -0.01 -0.01
C -4.44 -1.23 -1.06 0.00 -0.03 -0.01
S -4.99 -0.02 0.01 0.00 0.01 0.02
C 1.70 0.97 -0.68 -0.01 0.01 0.00
C 2.43 0.10 -1.49 -0.01 0.03 0.01
H 4.60 -0.91 -2.89 0.00 0.00 -0.01
H 4.40 -2.60 -3.41 -0.01 0.02 0.01
H 3.10 -1.43 -3.70 -0.02 0.01 -0.02
H 2.35 -2.63 0.49 0.00 -0.01 0.00
H 1.06 -1.09 1.91 0.00 0.00 -0.01
H 0.33 2.52 0.94 -0.01 -0.02 -0.01
H 0.87 0.66 3.34 0.03 0.13 0.12
H 0.23 2.55 3.51 0.24 -3.56 -2.04
H -1.06 -0.03 1.93 0.00 -0.04 0.03
H -2.08 2.77 2.62 0.02 -0.02 -0.01
H -4.05 2.29 1.41 -0.01 0.01 0.00
H -1.41 -0.06 -0.29 -0.02 0.00 0.00
H -2.51 -1.91 -1.77 -0.01 0.01 0.01
H -5.13 -1.87 -1.57 0.01 0.01 0.01
H 1.52 1.98 -1.03 0.01 -0.01 0.00
H 2.81 0.45 -2.44 0.00 0.00 0.00

## NC(=O)/C=C/CC=O

15
positions, forces
N -2.23 0.35 2.10 0.00 0.05 0.06
C -0.93 0.48 1.74 -0.27 -0.06 0.04
O -0.13 1.10 2.40 0.03 -0.04 -0.08
C -0.57 -0.22 0.47 -2.46 -1.93 -1.78
C 0.67 -0.13 0.00 -0.21 -0.18 -0.17
C 1.14 -0.78 -1.26 0.02 0.01 -0.01
C 1.58 0.25 -2.28 -0.01 -0.01 -0.02
O 1.19 0.27 -3.42 0.01 0.01 0.02
H -2.91 -0.07 1.49 0.02 -0.02 -0.03
H -2.55 0.86 2.91 0.02 -0.02 -0.03
H -1.48 -0.91 -0.15 2.88 2.17 1.94
H 1.38 0.47 0.56 -0.04 0.00 0.03
H 2.02 -1.40 -1.05 0.02 -0.01 0.00
H 0.37 -1.41 -1.71 -0.01 0.01 0.02
H 2.29 1.01 -1.91 0.00 0.00 0.00